**Conformers (computed, gas phase, atoms numbered as in the SMILES, hydrogens last, ±0.4 kJ/mol)**

C=CC#C[C@@]12CC[C@@H](OC)C[C@]1(C(F)F)[C@H](S(C)(=O)=O)C2:

| conformer | shape | relative energy (kJ/mol) |
| --- | --- | --- |
| 1 | C7-C8-O9-C10 -69°; C11-C12-C13-F14 -161°; C12-C16-S17-C18 62° | 0.0 |
| 2 | C7-C8-O9-C10 -74°; C11-C12-C13-F14 -176°; C12-C16-S17-C18 180° | 0.1 |
| 3 | C7-C8-O9-C10 -163°; C11-C12-C13-F14 -58°; C12-C16-S17-C18 173° | 1.5 |
| 4 | C7-C8-O9-C10 -162°; C11-C12-C13-F14 -176°; C12-C16-S17-C18 173° | 2.7 |
| 5 | C7-C8-O9-C10 -166°; C11-C12-C13-F14 57°; C12-C16-S17-C18 59° | 2.8 |

Nc1ccc(/C=C/C2CCC2)cc1:

| conformer | shape | relative energy (kJ/mol) |
| --- | --- | --- |
| 1 | H14-N1-C2-C3 27°; C4-C5-C6-C7 -169°; C6-C7-C8-C9 130° | 0.0 |
| 2 | H14-N1-C2-C3 -26°; C4-C5-C6-C7 174°; C6-C7-C8-C9 118° | 2.0 |
| 3 | H14-N1-C2-C3 -156°; C4-C5-C6-C7 172°; C6-C7-C8-C9 130° | 4.6 |